# Calculated isomers (isolated molecules, 298.15 K, ±2 kJ/mol)

## C16H27N2O4PS

isomer	relative enthalpy (kJ/mol)
CN1CS[C@@H]2NC[C@@H]3[C@H](C(=O)O)CCC[C@@]3([P@@](C)CC(=O)O)C[C@@H]21	34
CN1CS[C@@H]2NC[C@@H]3[C@@H](C(=O)O)CCC[C@]3([P@@](C)CC(=O)O)C[C@H]21	12
CN1CS[C@@H]2NC[C@@H]3[C@@H](C(=O)O)CCC[C@@]3([P@](C)CC(=O)O)C[C@H]21	10
CN1CS[C@@H]2NC[C@@H]3[C@@H](C(=O)O)CCC[C@]3([P@@](C)CC(=O)O)C[C@@H]21	0

## C8H8ClF3OSi

isomer	relative enthalpy (kJ/mol)
FC(F)(F)OC[SiH2]c1ccc(Cl)cc1	161
FC(F)(F)CO[SiH2]c1ccc(Cl)cc1	57
FC(F)(F)O[SiH2]Cc1ccc(Cl)cc1	0

## C10H14N2O

isomer	relative enthalpy (kJ/mol)
CC(C)(C)c1ccc(/C=N/O)nc1	193
OCC[C@@H]1NCCc2ncccc21	78
CC(=O)c1cncc(C(C)(C)C)n1	57
c1cc(OC2CCCCC2)ncn1	42
CC(C)(CC(N)=O)c1cccnc1	0